**Reaction enthalpies from bond strengths (calculated, isolated molecules, 298.15 K, bond dissociation enthalpies in kcal/mol, ±0.6 kcal/mol)**

C=CC(SC=CC(=O)OC)S(C)(=O)=O + S -> C=CS + COC(=O)C=CSCS(C)(=O)=O; broken C-C in C=CC(SC=CC(=O)OC)S(C)(=O)=O 94.5, S-H in S 90.9; formed C-S in C=CS 86.2, C-H in COC(=O)C=CSCS(C)(=O)=O 92.6; ΔH 185.4 - 178.8 = 6.6 kcal/mol

C=CC(SC=CC(F)(F)F)S(C)(=O)=O + F -> C=CF + CS(=O)(=O)CSC=CC(F)(F)F; broken C-C in C=CC(SC=CC(F)(F)F)S(C)(=O)=O 93.4, F-H in F 136.3; formed C-F in C=CF 124.1, C-H in CS(=O)(=O)CSC=CC(F)(F)F 94.1; ΔH 229.7 - 218.2 = 11.5 kcal/mol